Computed electron affinities of radicals (gas phase, 298.15 K, from a machine-learned potential, ±1.8 kJ/mol):

radical	anion	electron affinity (kJ/mol)
O=C(S)[CH]C1CC1	O=C(S)[CH-]C1CC1	188
O=C([S])CC1CC1	O=C([S-])CC1CC1	279
[C]#CC1=CC2CCC1C2	[C-]#CC1=CC2CCC1C2	285